**Interaction energies (calculated, gas phase, molecules kept rigid in the shapes that they have in contact, zero with the same shapes far apart, machine-learned potential, ±0.004 eV)**

C#CCC(F)F and phenol (Oc1ccccc1), C···O:

| distance (Å) | interaction energy (eV) |
| --- | --- |
| 2.72 | -0.140 |
| 2.92 | -0.250 |
| 3.12 | -0.276 |
| 3.32 | -0.262 |
| 3.52 | -0.231 |
| 3.82 | -0.178 |
| 4.12 | -0.131 |
| 4.62 | -0.075 |
| 5.12 | -0.042 |
| 6.12 | -0.013 |
| 7.12 | -0.004 |
| 9.12 | 0.000 |

C/C(O)=C/C=O and acetone (CC(C)=O), O···C:

| distance (Å) | interaction energy (eV) |
| --- | --- |
| 2.73 | -0.113 |
| 2.93 | -0.215 |
| 3.13 | -0.238 |
| 3.33 | -0.226 |
| 3.53 | -0.200 |
| 3.83 | -0.158 |
| 4.13 | -0.121 |
| 4.63 | -0.079 |
| 5.13 | -0.052 |
| 6.13 | -0.027 |
| 7.13 | -0.017 |
| 9.13 | -0.008 |